## Reaction enthalpies from bond strengths, calculated (isolated molecules, 298.15 K, bond dissociation enthalpies in kJ/mol, from a machine-learned potential, ±2 kJ/mol)

CSC1CCC(C=O)C1 + S (hydrogen sulfide) -> CS (methanethiol) + O=CC1CCC(S)C1; broken C-S in CSC1CCC(C=O)C1 315.4, S-H in S (hydrogen sulfide) 380.5; formed C-S in CS (methanethiol) 311.1, S-H in O=CC1CCC(S)C1 365.7; ΔH 695.9 - 676.8 = 19.1 kJ/mol